Conformers of CS(=O)(=O)[C@@H]1O[C@@H]1Cl, calculated (gas phase, atoms numbered as in the SMILES, hydrogens last, ±0.1 kcal/mol)

conformer  shape             ΔE (kcal/mol)
1          C1-S2-C5-O6 11°   0.00
2          C1-S2-C5-O6 -76°  1.12
3          C1-S2-C5-O6 137°  1.41